Proton affinity by substituent, calculated (isolated molecules, 298.15 K, ±1.9 kJ/mol)

| substituent | molecule | product | proton affinity (kJ/mol) |
| --- | --- | --- | --- |
| hydroxymethyl | C#CCC(N)CCO | C#CCC([NH3+])CCO | 962 |
| ethyl | C#CCC(N)CCC | C#CCC([NH3+])CCC | 934 |
| chloro | C#CCC(N)CCl | C#CCC([NH3+])CCl | 912 |
| cyano | C#CCC(N)CC#N | C#CCC([NH3+])CC#N | 890 |
| hydroxy | C#CCC(N)CO | C#CCC([NH3+])CO | 934 |